Computed forces (±0.009 eV/Å), one bond to hydrogen stretched or pressed. Atoms in the order of the SMILES, hydrogens last

| molecule | bond | relaxed length (Å) | length (Å) | force on H, away from its neighbour (eV/Å) | energy above the relaxed shape (eV) |
| --- | --- | --- | --- | --- | --- |
| C=CC/C=C/C=N\C=C | C8–H18 | 1.086 | 1.194 | -2.703 | 0.164 |
| CC(=O)O/C(C)=C\c1ccccc1 | C12–H24 | 1.081 | 1.405 | -4.746 | 1.038 |